Proton affinities, computed (isolated molecules, 298.15 K, ±0.5 kcal/mol):

**C#Cc1cccc(C=O)c1Cl**

ion formed	atom	proton affinity (kcal/mol)
C#Cc1cccc(C=[OH+])c1Cl	O	199.8

**COC(=O)C1=CC(c2ccc(Cl)cc2)C1**

ion formed	atom	proton affinity (kcal/mol)
COC(=[OH+])C1=CC(c2ccc(Cl)cc2)C1	O	202.0
C[OH+]C(=O)C1=CC(c2ccc(Cl)cc2)C1	O	181.4

**C=Cc1cccc(NNP(C)C)c1**

ion formed	atom	proton affinity (kcal/mol)
C=Cc1cccc(NN[PH+](C)C)c1	P	229.8
C=Cc1cccc(N[NH2+]P(C)C)c1	N	217.7
C=Cc1cccc([NH2+]NP(C)C)c1	N	217.0

**C=Cc1cc(OC(C)=O)no1**

ion formed	atom	proton affinity (kcal/mol)
C=Cc1cc(OC(C)=O)[nH+]o1	N	215.0
C=Cc1cc(OC(C)=[OH+])no1	O	202.6

**NC(=O)N1CC(c2ccccc2)CC1=O**

ion formed	atom	proton affinity (kcal/mol)
NC(=[OH+])N1CC(c2ccccc2)CC1=O	O	214.7
NC(=O)N1CC(c2ccccc2)CC1=[OH+]	O	213.0

**NC(CCc1ccccc1)C[N+](=O)[O-]**

ion formed	atom	proton affinity (kcal/mol)
[NH3+]C(CCc1ccccc1)C[N+](=O)[O-]	N	223.9

**N#CC=CCOO**

ion formed	atom	proton affinity (kcal/mol)
[NH+]#CC=CCOO	N	193.4
N#CC=CCO[OH2+]	O	180.8
N#CC=CC[OH+]O	O	176.7

**CNc1cccc(NO)n1**

ion formed	atom	proton affinity (kcal/mol)
CNc1cccc(NO)[nH+]1	N	231.8
C[NH2+]c1cccc(NO)n1	N	217.9
CNc1cccc([NH2+]O)n1	N	215.7

**C=Cc1cccc(NCC(C)=O)c1**

ion formed	atom	proton affinity (kcal/mol)
C=Cc1cccc([NH2+]CC(C)=O)c1	N	220.6

**c1cc2c(nn1)OCC2**

ion formed	atom	proton affinity (kcal/mol)
c1cc2c([nH+]n1)OCC2	N	226.0
c1cc2c(n[nH+]1)OCC2	N	225.8
c1cc2c(nn1)[OH+]CC2	O	180.7